Enthalpies of isomers, calculated (gas phase, 298.15 K)

C11H14O2S (±0.03 eV)

isomer: enthalpy above the lowest of these (eV)
CSc1cccc(CCOC(C)=O)c1: 0.000
CSCCc1cccc(OC(C)=O)c1: 0.088
COC(=O)c1cccc(CCSC)c1: 0.095
C=Cc1cccc(CCS(C)(=O)=O)c1: 0.963

C8H16BNO3S (±0.01 eV)

CC(=O)CN(C)[C@H]1C[C@H](B(O)O)CS1: 0.000
CC(=O)CN(C)[C@H]1C[C@@H](B(O)O)CS1: 0.063

C10H11NO (±0.01 eV)

CC(=O)C/C=C/c1ccncc1: 0.000
CC(=O)C/C=C\c1ccncc1: 0.076